Conformers, computed (isolated molecules, atoms numbered as in the SMILES, hydrogens last, from a machine-learned potential, ±0.4 kJ/mol)

**CS[C@H]1CC[C@@H](OC(F)(F)F)C1**

| conformer | shape | ΔE (kJ/mol) |
| --- | --- | --- |
| 1 | C1-S2-C3-C4 -66°; C5-C6-O7-C8 -151°; C6-O7-C8-F9 -177° | 0.00 |
| 2 | C1-S2-C3-C4 69°; C5-C6-O7-C8 -98°; C6-O7-C8-F9 177° | 1.06 |
| 3 | C1-S2-C3-C4 178°; C5-C6-O7-C8 -153°; C6-O7-C8-F9 -175° | 1.77 |
| 4 | C1-S2-C3-C4 174°; C5-C6-O7-C8 -89°; C6-O7-C8-F9 56° | 2.88 |

**CS[C@H]1CC[C@H](P(C)C)C1**

| conformer | shape | ΔE (kJ/mol) |
| --- | --- | --- |
| 1 | C1-S2-C3-C4 72°; C5-C6-P7-C8 174° | 0.00 |
| 2 | C1-S2-C3-C4 178°; C5-C6-P7-C8 173° | 0.30 |
| 3 | C1-S2-C3-C4 68°; C5-C6-P7-C8 67° | 0.71 |
| 4 | C1-S2-C3-C4 178°; C5-C6-P7-C8 68° | 1.24 |
| 5 | C1-S2-C3-C4 -67°; C5-C6-P7-C8 73° | 3.71 |